Calculated geometry (gas phase, Å, at the energy minimum):

39
C14H15F3N2O4Si
C -3.5986 1.6173 -2.0894
H 2.1588 -2.7888 2.6513
H 1.9160 -4.4586 2.1274
C -2.8512 0.4618 -2.2986
F -3.6826 3.8266 1.5465
H 3.4461 -3.6371 1.7970
C 2.3658 -3.5030 1.8538
C 4.2397 0.0658 -0.3608
H -0.3061 -1.7774 1.1309
O -1.2948 3.3798 0.1041
F -2.5480 4.0101 3.3754
C 2.0307 -4.1464 -1.1201
H 1.5610 -5.1041 -0.8899
O 0.5389 1.2933 0.7365
H -3.6143 3.5237 -1.0701
O 0.9540 0.2184 -1.2062
H -3.2222 -0.3291 -2.9362
C 0.1764 0.9404 -0.3491
H -0.6894 -3.4018 0.5657
H -0.4497 3.5093 1.9546
H 1.6413 -3.8003 -2.0780
H 3.1023 -4.3148 -1.2332
N 3.9919 -1.1326 0.0335
H -0.5018 -2.0870 -0.5982
C -3.0864 2.6015 -1.2616
C 2.1639 -0.1587 -0.7237
H -4.5579 1.7401 -2.5702
O 3.1686 0.7436 -0.8470
C -2.4786 4.1338 2.0468
H 5.1772 0.5920 -0.3554
C -1.8516 2.3901 -0.6599
C -1.1640 1.2074 -0.9494
H -1.6302 2.2006 1.7904
C 2.6085 -1.3177 -0.1920
C -1.3976 3.2245 1.5073
N -1.6541 0.2619 -1.7565
Si 1.7016 -2.8972 0.2240
F -2.2459 5.4137 1.7645
C -0.1177 -2.5012 0.3355

Structure: C[Si](C)(C)c1ncoc1OC(=O)c1ncccc1OCC(F)(F)F